## Computed isomers of C6H11ClFN (gas phase, 298.15 K, machine-learned potential, ±0.19 kcal/mol)

isomer,relative enthalpy (kcal/mol)
N[C@H]1CC[C@@H](Cl)[C@H](F)C1,0.0
N[C@H]1CC[C@H](Cl)[C@@H](F)C1,0.5
N[C@H]1CC[C@H](Cl)[C@H](F)C1,0.6
N[C@H]1CC[C@@H](Cl)[C@@H](F)C1,1.1